Enthalpies of homolysis (calculated, gas phase, 298.15 K, ±0.5 kcal/mol)

O=C(O)C1CC(CO)CCC1=O:

{"bond": "O-H", "radicals_formed": "[O]C(=O)C1CC(CO)CCC1=O + hydrogen atom ([H])", "enthalpy_of_homolysis_kcal_per_mol": 110.8}
{"bond": "C-O", "radicals_formed": "O=[C]C1CC(CO)CCC1=O + hydroxyl radical ([OH])", "enthalpy_of_homolysis_kcal_per_mol": 110.6}
{"bond": "O-H", "radicals_formed": "[O]CC1CCC(=O)C(C(=O)O)C1 + hydrogen atom ([H])", "enthalpy_of_homolysis_kcal_per_mol": 106.1}
{"bond": "C-H", "radicals_formed": "O=C(O)C1[CH]C(CO)CCC1=O + hydrogen atom ([H])", "enthalpy_of_homolysis_kcal_per_mol": 100.1}
{"bond": "C-H", "radicals_formed": "O=C(O)C1CC(CO)[CH]CC1=O + hydrogen atom ([H])", "enthalpy_of_homolysis_kcal_per_mol": 99.7}
{"bond": "C-H", "radicals_formed": "O=C(O)C1C[C](CO)CCC1=O + hydrogen atom ([H])", "enthalpy_of_homolysis_kcal_per_mol": 98.4}
{"bond": "C-H", "radicals_formed": "O=C(O)C1CC([CH]O)CCC1=O + hydrogen atom ([H])", "enthalpy_of_homolysis_kcal_per_mol": 95.2}
{"bond": "C-O", "radicals_formed": "[CH2]C1CCC(=O)C(C(=O)O)C1 + hydroxyl radical ([OH])", "enthalpy_of_homolysis_kcal_per_mol": 94.7}
{"bond": "C-H", "radicals_formed": "O=C(O)C1CC(CO)C[CH]C1=O + hydrogen atom ([H])", "enthalpy_of_homolysis_kcal_per_mol": 90.0}
{"bond": "C-C", "radicals_formed": "O=C(O)C1C[CH]CCC1=O + [CH2]O", "enthalpy_of_homolysis_kcal_per_mol": 86.5}
{"bond": "C-H", "radicals_formed": "O=C(O)[C]1CC(CO)CCC1=O + hydrogen atom ([H])", "enthalpy_of_homolysis_kcal_per_mol": 85.9}
{"bond": "C-C", "radicals_formed": "O=[C]O + O=C1[CH]CC(CO)CC1", "enthalpy_of_homolysis_kcal_per_mol": 82.8}

O=C(O)C1CC(Cc2ccccc2)CCC1=O:

{"bond": "C-H", "radicals_formed": "O=C(O)C1CC(Cc2cc[c]cc2)CCC1=O + hydrogen atom ([H])", "enthalpy_of_homolysis_kcal_per_mol": 113.1}
{"bond": "C-H", "radicals_formed": "O=C(O)C1CC(Cc2c[c]ccc2)CCC1=O + hydrogen atom ([H])", "enthalpy_of_homolysis_kcal_per_mol": 112.7}
{"bond": "C-H", "radicals_formed": "O=C(O)C1CC(Cc2[c]cccc2)CCC1=O + hydrogen atom ([H])", "enthalpy_of_homolysis_kcal_per_mol": 112.6}
{"bond": "O-H", "radicals_formed": "[O]C(=O)C1CC(Cc2ccccc2)CCC1=O + hydrogen atom ([H])", "enthalpy_of_homolysis_kcal_per_mol": 110.6}
{"bond": "C-O", "radicals_formed": "O=[C]C1CC(Cc2ccccc2)CCC1=O + hydroxyl radical ([OH])", "enthalpy_of_homolysis_kcal_per_mol": 109.3}
{"bond": "C-C", "radicals_formed": "[CH2]C1CCC(=O)C(C(=O)O)C1 + phenyl radical ([c]1ccccc1)", "enthalpy_of_homolysis_kcal_per_mol": 103.8}
{"bond": "C-H", "radicals_formed": "O=C(O)C1CC(Cc2ccccc2)[CH]CC1=O + hydrogen atom ([H])", "enthalpy_of_homolysis_kcal_per_mol": 99.5}
{"bond": "C-H", "radicals_formed": "O=C(O)C1[CH]C(Cc2ccccc2)CCC1=O + hydrogen atom ([H])", "enthalpy_of_homolysis_kcal_per_mol": 99.5}
{"bond": "C-H", "radicals_formed": "O=C(O)C1C[C](Cc2ccccc2)CCC1=O + hydrogen atom ([H])", "enthalpy_of_homolysis_kcal_per_mol": 98.1}
{"bond": "C-H", "radicals_formed": "O=C(O)C1CC(Cc2ccccc2)C[CH]C1=O + hydrogen atom ([H])", "enthalpy_of_homolysis_kcal_per_mol": 90.2}
{"bond": "C-H", "radicals_formed": "O=C(O)C1CC([CH]c2ccccc2)CCC1=O + hydrogen atom ([H])", "enthalpy_of_homolysis_kcal_per_mol": 89.1}
{"bond": "C-H", "radicals_formed": "O=C(O)[C]1CC(Cc2ccccc2)CCC1=O + hydrogen atom ([H])", "enthalpy_of_homolysis_kcal_per_mol": 85.9}
{"bond": "C-C", "radicals_formed": "O=[C]O + O=C1[CH]CC(Cc2ccccc2)CC1", "enthalpy_of_homolysis_kcal_per_mol": 82.7}
{"bond": "C-C", "radicals_formed": "O=C(O)C1C[CH]CCC1=O + benzyl radical ([CH2]c1ccccc1)", "enthalpy_of_homolysis_kcal_per_mol": 78.0}

O=C(O)C1CC(O)CCC1=O:

{"bond": "O-H", "radicals_formed": "[O]C(=O)C1CC(O)CCC1=O + hydrogen atom ([H])", "enthalpy_of_homolysis_kcal_per_mol": 111.4}
{"bond": "C-O", "radicals_formed": "O=[C]C1CC(O)CCC1=O + hydroxyl radical ([OH])", "enthalpy_of_homolysis_kcal_per_mol": 110.7}
{"bond": "O-H", "radicals_formed": "[O]C1CCC(=O)C(C(=O)O)C1 + hydrogen atom ([H])", "enthalpy_of_homolysis_kcal_per_mol": 107.7}
{"bond": "C-H", "radicals_formed": "O=C(O)C1CC(O)[CH]CC1=O + hydrogen atom ([H])", "enthalpy_of_homolysis_kcal_per_mol": 100.7}
{"bond": "C-H", "radicals_formed": "O=C(O)C1[CH]C(O)CCC1=O + hydrogen atom ([H])", "enthalpy_of_homolysis_kcal_per_mol": 100.4}
{"bond": "C-O", "radicals_formed": "O=C(O)C1C[CH]CCC1=O + hydroxyl radical ([OH])", "enthalpy_of_homolysis_kcal_per_mol": 96.8}
{"bond": "C-H", "radicals_formed": "O=C(O)C1C[C](O)CCC1=O + hydrogen atom ([H])", "enthalpy_of_homolysis_kcal_per_mol": 95.3}
{"bond": "C-H", "radicals_formed": "O=C(O)C1CC(O)C[CH]C1=O + hydrogen atom ([H])", "enthalpy_of_homolysis_kcal_per_mol": 89.1}
{"bond": "C-H", "radicals_formed": "O=C(O)[C]1CC(O)CCC1=O + hydrogen atom ([H])", "enthalpy_of_homolysis_kcal_per_mol": 86.5}
{"bond": "C-C", "radicals_formed": "O=[C]O + O=C1[CH]CC(O)CC1", "enthalpy_of_homolysis_kcal_per_mol": 83.9}

O=C(O)C1CC(S)CCC1=O:

{"bond": "O-H", "radicals_formed": "[O]C(=O)C1CC(S)CCC1=O + hydrogen atom ([H])", "enthalpy_of_homolysis_kcal_per_mol": 111.2}
{"bond": "C-O", "radicals_formed": "O=[C]C1CC(S)CCC1=O + hydroxyl radical ([OH])", "enthalpy_of_homolysis_kcal_per_mol": 109.4}
{"bond": "C-H", "radicals_formed": "O=C(O)C1[CH]C(S)CCC1=O + hydrogen atom ([H])", "enthalpy_of_homolysis_kcal_per_mol": 99.7}
{"bond": "C-H", "radicals_formed": "O=C(O)C1CC(S)[CH]CC1=O + hydrogen atom ([H])", "enthalpy_of_homolysis_kcal_per_mol": 98.4}
{"bond": "C-H", "radicals_formed": "O=C(O)C1C[C](S)CCC1=O + hydrogen atom ([H])", "enthalpy_of_homolysis_kcal_per_mol": 93.3}
{"bond": "C-H", "radicals_formed": "O=C(O)C1CC(S)C[CH]C1=O + hydrogen atom ([H])", "enthalpy_of_homolysis_kcal_per_mol": 90.6}
{"bond": "S-H", "radicals_formed": "O=C(O)C1CC([S])CCC1=O + hydrogen atom ([H])", "enthalpy_of_homolysis_kcal_per_mol": 87.9}
{"bond": "C-H", "radicals_formed": "O=C(O)[C]1CC(S)CCC1=O + hydrogen atom ([H])", "enthalpy_of_homolysis_kcal_per_mol": 86.6}
{"bond": "C-C", "radicals_formed": "O=[C]O + O=C1[CH]CC(S)CC1", "enthalpy_of_homolysis_kcal_per_mol": 82.6}
{"bond": "C-S", "radicals_formed": "O=C(O)C1C[CH]CCC1=O + sulfanyl radical ([SH])", "enthalpy_of_homolysis_kcal_per_mol": 74.4}

O=C(O)C1CCC(=O)C(CO)C1:

{"bond": "O-H", "radicals_formed": "[O]C(=O)C1CCC(=O)C(CO)C1 + hydrogen atom ([H])", "enthalpy_of_homolysis_kcal_per_mol": 109.4}
{"bond": "C-O", "radicals_formed": "O=[C]C1CCC(=O)C(CO)C1 + hydroxyl radical ([OH])", "enthalpy_of_homolysis_kcal_per_mol": 109.3}
{"bond": "O-H", "radicals_formed": "[O]CC1CC(C(=O)O)CCC1=O + hydrogen atom ([H])", "enthalpy_of_homolysis_kcal_per_mol": 107.8}
{"bond": "C-H", "radicals_formed": "O=C(O)C1[CH]CC(=O)C(CO)C1 + hydrogen atom ([H])", "enthalpy_of_homolysis_kcal_per_mol": 99.9}
{"bond": "C-H", "radicals_formed": "O=C(O)C1[CH]C(CO)C(=O)CC1 + hydrogen atom ([H])", "enthalpy_of_homolysis_kcal_per_mol": 99.8}
{"bond": "C-O", "radicals_formed": "[CH2]C1CC(C(=O)O)CCC1=O + hydroxyl radical ([OH])", "enthalpy_of_homolysis_kcal_per_mol": 96.8}
{"bond": "C-H", "radicals_formed": "O=C1CCC(C(=O)O)CC1[CH]O + hydrogen atom ([H])", "enthalpy_of_homolysis_kcal_per_mol": 95.6}
{"bond": "C-H", "radicals_formed": "O=C(O)C1C[CH]C(=O)C(CO)C1 + hydrogen atom ([H])", "enthalpy_of_homolysis_kcal_per_mol": 91.8}
{"bond": "C-C", "radicals_formed": "O=[C]O + O=C1CC[CH]CC1CO", "enthalpy_of_homolysis_kcal_per_mol": 91.6}
{"bond": "C-H", "radicals_formed": "O=C(O)[C]1CCC(=O)C(CO)C1 + hydrogen atom ([H])", "enthalpy_of_homolysis_kcal_per_mol": 91.6}
{"bond": "C-H", "radicals_formed": "O=C1CCC(C(=O)O)C[C]1CO + hydrogen atom ([H])", "enthalpy_of_homolysis_kcal_per_mol": 90.4}
{"bond": "C-C", "radicals_formed": "O=C1[CH]CC(C(=O)O)CC1 + [CH2]O", "enthalpy_of_homolysis_kcal_per_mol": 80.5}

O=C(O)C1CCC(=O)C(c2ccccc2)C1:

{"bond": "C-H", "radicals_formed": "O=C(O)C1CCC(=O)C(c2cc[c]cc2)C1 + hydrogen atom ([H])", "enthalpy_of_homolysis_kcal_per_mol": 112.8}
{"bond": "C-H", "radicals_formed": "O=C(O)C1CCC(=O)C(c2c[c]ccc2)C1 + hydrogen atom ([H])", "enthalpy_of_homolysis_kcal_per_mol": 112.5}
{"bond": "C-H", "radicals_formed": "O=C(O)C1CCC(=O)C(c2[c]cccc2)C1 + hydrogen atom ([H])", "enthalpy_of_homolysis_kcal_per_mol": 111.8}
{"bond": "O-H", "radicals_formed": "[O]C(=O)C1CCC(=O)C(c2ccccc2)C1 + hydrogen atom ([H])", "enthalpy_of_homolysis_kcal_per_mol": 109.4}
{"bond": "C-O", "radicals_formed": "O=[C]C1CCC(=O)C(c2ccccc2)C1 + hydroxyl radical ([OH])", "enthalpy_of_homolysis_kcal_per_mol": 109.2}
{"bond": "C-H", "radicals_formed": "O=C(O)C1[CH]CC(=O)C(c2ccccc2)C1 + hydrogen atom ([H])", "enthalpy_of_homolysis_kcal_per_mol": 99.2}
{"bond": "C-H", "radicals_formed": "O=C(O)C1[CH]C(c2ccccc2)C(=O)CC1 + hydrogen atom ([H])", "enthalpy_of_homolysis_kcal_per_mol": 99.1}
{"bond": "C-C", "radicals_formed": "O=C1[CH]CC(C(=O)O)CC1 + phenyl radical ([c]1ccccc1)", "enthalpy_of_homolysis_kcal_per_mol": 92.8}
{"bond": "C-H", "radicals_formed": "O=C(O)C1C[CH]C(=O)C(c2ccccc2)C1 + hydrogen atom ([H])", "enthalpy_of_homolysis_kcal_per_mol": 91.7}
{"bond": "C-C", "radicals_formed": "O=[C]O + O=C1CC[CH]CC1c1ccccc1", "enthalpy_of_homolysis_kcal_per_mol": 91.5}
{"bond": "C-H", "radicals_formed": "O=C(O)[C]1CCC(=O)C(c2ccccc2)C1 + hydrogen atom ([H])", "enthalpy_of_homolysis_kcal_per_mol": 90.2}
{"bond": "C-H", "radicals_formed": "O=C1CCC(C(=O)O)C[C]1c1ccccc1 + hydrogen atom ([H])", "enthalpy_of_homolysis_kcal_per_mol": 83.4}

O=C1CCC(Br)CC1:

{"bond": "C-H", "radicals_formed": "O=C1CC[C](Br)CC1 + hydrogen atom ([H])", "enthalpy_of_homolysis_kcal_per_mol": 98.5}
{"bond": "C-H", "radicals_formed": "O=C1C[CH]C(Br)CC1 + hydrogen atom ([H])", "enthalpy_of_homolysis_kcal_per_mol": 95.9}
{"bond": "C-H", "radicals_formed": "O=C1[CH]CC(Br)CC1 + hydrogen atom ([H])", "enthalpy_of_homolysis_kcal_per_mol": 92.4}
{"bond": "C-Br", "radicals_formed": "O=C1CC[CH]CC1 + bromine atom ([Br])", "enthalpy_of_homolysis_kcal_per_mol": 71.9}

O=C1CCC(Br)CC1CO:

{"bond": "O-H", "radicals_formed": "[O]CC1CC(Br)CCC1=O + hydrogen atom ([H])", "enthalpy_of_homolysis_kcal_per_mol": 107.6}
{"bond": "C-H", "radicals_formed": "O=C1CC[C](Br)CC1CO + hydrogen atom ([H])", "enthalpy_of_homolysis_kcal_per_mol": 98.4}
{"bond": "C-O", "radicals_formed": "[CH2]C1CC(Br)CCC1=O + hydroxyl radical ([OH])", "enthalpy_of_homolysis_kcal_per_mol": 96.9}
{"bond": "C-H", "radicals_formed": "O=C1CCC(Br)[CH]C1CO + hydrogen atom ([H])", "enthalpy_of_homolysis_kcal_per_mol": 96.8}
{"bond": "C-H", "radicals_formed": "O=C1C[CH]C(Br)CC1CO + hydrogen atom ([H])", "enthalpy_of_homolysis_kcal_per_mol": 96.1}
{"bond": "C-H", "radicals_formed": "O=C1CCC(Br)CC1[CH]O + hydrogen atom ([H])", "enthalpy_of_homolysis_kcal_per_mol": 95.4}
{"bond": "C-H", "radicals_formed": "O=C1[CH]CC(Br)CC1CO + hydrogen atom ([H])", "enthalpy_of_homolysis_kcal_per_mol": 93.0}
{"bond": "C-H", "radicals_formed": "O=C1CCC(Br)C[C]1CO + hydrogen atom ([H])", "enthalpy_of_homolysis_kcal_per_mol": 90.9}
{"bond": "C-C", "radicals_formed": "O=C1[CH]CC(Br)CC1 + [CH2]O", "enthalpy_of_homolysis_kcal_per_mol": 81.6}
{"bond": "C-Br", "radicals_formed": "O=C1CC[CH]CC1CO + bromine atom ([Br])", "enthalpy_of_homolysis_kcal_per_mol": 72.0}